# Enthalpies of isomers (computed, gas phase, 298.15 K)

## C8H15B2ClN2O8 (±0.013 eV)

isomer,enthalpy above the lowest of these (eV)
CC(=O)N[C@@H](B(O)O)[C@H]1C[C@@H](C(=O)O)O[C@](Cl)(B(O)O)N1,0.672
CC(=O)N[C@@H](B(O)O)[C@@H]1C[C@@H](C(=O)O)O[C@](Cl)(B(O)O)N1,0.259
CC(=O)N[C@@H](B(O)O)[C@@H]1C[C@H](C(=O)O)O[C@](Cl)(B(O)O)N1,0.000

## C7H11ClO3 (±0.009 eV)

isomer,enthalpy above the lowest of these (eV)
O=C(/C=C(/O)CCO)CCCl,0.305
O=C(/C=C(\O)CCO)CCCl,0.000

## C11H11FO (±0.02 eV)

isomer,enthalpy above the lowest of these (eV)
FC/C=C/C=C/C=C/c1ccco1,1.570
OC/C=C/C=C/c1ccc(F)cc1,0.687
O=C(/C=C/Cc1ccccc1)CF,0.359
Cc1ccc(/C=C/C(=O)CF)cc1,0.131
CCC(=O)/C=C/c1ccc(F)cc1,0.000